Computed positions (Å), relaxed molecules. Atoms in no particular order

32
C15H14O2S
O 1.202 0.947 -0.223
H -1.537 3.223 1.298
H 3.018 -0.233 1.043
H -0.638 3.571 -0.966
C -1.797 1.304 0.271
C -3.147 -1.591 2.283
O -1.525 0.218 -1.899
C 1.801 -0.187 -0.711
H 0.669 1.778 -2.060
C -2.055 0.127 1.153
C -3.261 -0.450 1.441
H 3.680 -3.375 -1.811
C 3.156 -2.482 -1.503
C -1.851 -1.861 2.612
H 0.832 3.447 0.015
H 0.684 -0.405 -2.543
H -4.195 -0.068 1.057
C 0.278 1.644 -1.051
C 2.165 -1.940 -2.306
H -0.292 2.031 1.651
C -0.931 2.430 0.865
H -2.770 1.689 -0.045
C -1.072 0.913 -1.028
H 1.908 -2.412 -3.243
H -1.473 -2.657 3.232
C -0.063 2.919 -0.305
S -0.767 -0.740 1.905
C 2.791 -0.725 0.108
H -3.984 -2.178 2.627
H 4.234 -2.283 0.346
C 3.465 -1.868 -0.291
C 1.476 -0.789 -1.920

Bonds of each atom but hydrogen, with their lengths:
O1: C8 1.372, C18 1.423
C5: C10 1.493, C21 1.540, H22 1.093, C23 1.538
C6: C11 1.423, C14 1.364, H29 1.079
O7: C23 1.203
C8: O1 1.372, C28 1.393, C32 1.389
C10: C5 1.493, C11 1.368, S27 1.725
C11: C6 1.423, C10 1.368, H17 1.080
C13: H12 1.080, C19 1.386, C31 1.393
C14: C6 1.364, H25 1.077, S27 1.712
C18: O1 1.423, H9 1.090, C23 1.535, C26 1.516
C19: C13 1.386, H24 1.080, C32 1.396
C21: H2 1.088, C5 1.540, H20 1.089, C26 1.537
C23: C5 1.538, O7 1.203, C18 1.535
C26: H4 1.092, H15 1.087, C18 1.516, C21 1.537
S27: C10 1.725, C14 1.712
C28: H3 1.081, C8 1.393, C31 1.386
C31: C13 1.393, C28 1.386, H30 1.081
C32: C8 1.389, H16 1.078, C19 1.396

Double bond: O7=C23
Aromatic bonds: C6:C11, C6:C14, C8:C28, C8:C32, C10:C11, C10:S27, C13:C19, C13:C31, C14:S27, C19:C32, C28:C31

C18 [C@H]: H9, O1, C26 anticlockwise seen from C23

SMILES: O=C1[C@H](Oc2ccccc2)CC[C@@H]1c1cccs1

Atoms in the order of the SMILES: O7, C23, C18, O1, C8, C28, C31, C13, C19, C32, C26, C21, C5, C10, C11, C6, C14, S27


18
C7H8O3
C 0.173 -0.665 0.929
H -0.257 -1.046 2.989
O -0.459 1.853 1.952
C -0.931 0.900 2.513
H 0.894 0.980 -4.417
C 0.867 -0.052 -2.584
C -0.396 -0.869 -0.407
C -0.706 -0.536 2.136
C 0.297 -0.431 -1.591
H -1.829 1.955 3.763
C 1.563 0.402 -3.782
H -1.670 -1.014 1.964
O 0.192 -1.958 0.330
O -1.740 1.010 3.586
H 2.411 1.031 -3.519
H -1.475 -0.937 -0.489
H 1.139 -0.179 0.983
H 1.930 -0.446 -4.356

Bonds of each atom but hydrogen, with their lengths:
C1: C7 1.466, C8 1.499, O13 1.425, H17 1.083
O3: C4 1.202
C4: O3 1.202, C8 1.502, O14 1.348
C6: C9 1.206, C11 1.458
C7: C1 1.466, C9 1.440, O13 1.440, H16 1.084
C8: C1 1.499, H2 1.091, C4 1.502, H12 1.090
C9: C6 1.206, C7 1.440
C11: H5 1.089, C6 1.458, H15 1.088, H18 1.088
O13: C1 1.425, C7 1.440
O14: C4 1.348, H10 0.966

Double bond: O3=C4
Triple bond: C6#C9

SMILES: CC#C[C@H]1O[C@@H]1CC(=O)O

Atoms in the order of the SMILES: C11, C6, C9, C7, O13, C1, C8, C4, O3, O14


22
C8H14
H 0.128 1.117 3.363
C 1.205 1.045 -0.927
H -0.822 -0.517 -2.576
H 1.492 -1.012 -1.662
H -0.402 -2.828 -1.689
H 2.128 -0.280 0.553
H -0.920 1.983 0.584
H -0.129 -0.759 1.766
C 1.158 0.071 0.222
H -2.071 -2.339 -1.410
H -0.905 -2.301 -0.087
H -1.323 0.006 -0.981
C -0.884 1.261 1.384
C -0.664 -0.686 -1.507
C 0.770 -0.374 -1.166
C -1.035 -2.120 -1.154
C 0.293 1.322 2.317
H -1.845 0.995 1.797
H 2.173 1.361 -1.285
H 0.436 1.801 -0.981
H 1.049 2.064 2.106
C 0.169 0.188 1.334

Bonds of each atom but hydrogen, with their lengths:
C2: C9 1.507, C15 1.503, H19 1.079, H20 1.080
C9: C2 1.507, H6 1.083, C15 1.508, C22 1.493
C13: H7 1.078, C17 1.503, H18 1.079, C22 1.504
C14: H3 1.094, H12 1.091, C15 1.507, C16 1.523
C15: C2 1.503, H4 1.084, C9 1.508, C14 1.507
C16: H5 1.090, H10 1.089, H11 1.090, C14 1.523
C17: H1 1.079, C13 1.503, H21 1.080, C22 1.506
C22: H8 1.083, C9 1.493, C13 1.504, C17 1.506

SMILES: CC[C@H]1C[C@H]1C1CC1

Atoms in the order of the SMILES: C16, C14, C15, C2, C9, C22, C13, C17


12
C4H6ClN
H -0.352 1.094 -1.273
H 0.692 0.090 2.235
C 0.810 -0.115 0.091
H 1.712 0.487 -0.006
Cl -0.324 2.013 1.368
H 1.115 -1.160 0.185
H -0.861 -0.267 1.460
C 0.078 0.270 1.359
N -2.153 -1.477 -1.059
C -0.034 0.057 -1.171
H 0.546 -0.202 -2.054
C -1.226 -0.792 -1.134

Bonds of each atom but hydrogen, with their lengths:
C3: H4 1.089, H6 1.093, C8 1.514, C10 1.528
Cl5: C8 1.789
C8: H2 1.085, C3 1.514, Cl5 1.789, H7 1.086
N9: C12 1.155
C10: H1 1.089, C3 1.528, H11 1.088, C12 1.464
C12: N9 1.155, C10 1.464

Triple bond: N9#C12

SMILES: N#CCCCCl

Atoms in the order of the SMILES: N9, C12, C10, C3, C8, Cl5


20
C7H11NO
C -0.069 0.766 1.303
C -1.611 2.169 0.186
H -0.149 0.147 -0.818
H 0.421 0.481 2.234
C -3.005 1.561 0.177
N -0.896 1.735 1.376
H 3.475 -2.618 -1.866
C 1.224 -1.016 0.256
H -3.587 1.947 -0.658
O 1.917 -3.231 -0.559
H 1.152 -1.698 -1.812
H -3.525 1.797 1.104
H -1.689 3.254 0.242
C 1.663 -1.852 -0.869
C 3.022 -2.403 -0.907
H 1.680 -1.227 1.217
H 3.701 -2.180 -0.094
H -1.089 1.930 -0.745
C 0.314 -0.039 0.142
H -2.950 0.476 0.088

Bonds of each atom but hydrogen, with their lengths:
C1: H4 1.090, N6 1.276, C19 1.464
C2: C5 1.521, N6 1.455, H13 1.089, H18 1.094
C5: C2 1.521, H9 1.089, H12 1.089, H20 1.090
N6: C1 1.276, C2 1.455
C8: C14 1.469, H16 1.084, C19 1.340
O10: C14 1.436, C15 1.424
C14: C8 1.469, O10 1.436, H11 1.084, C15 1.467
C15: H7 1.082, O10 1.424, C14 1.467, H17 1.082
C19: C1 1.464, H3 1.082, C8 1.340

Double bonds: C1=N6, C8=C19

N6=C1 Z: C2 and C19 on the same side
C19=C8 E: C1 and C14 on opposite sides

SMILES: CC/N=C\C=C\[C@H]1CO1

Atoms in the order of the SMILES: C5, C2, N6, C1, C19, C8, C14, C15, O10


25
C7H13BO3S
C 2.196 0.731 0.852
C -0.037 -0.426 0.725
H 3.100 0.936 1.413
H -0.865 0.121 1.194
S -1.568 -0.343 -1.539
C 0.634 1.314 -1.002
C 0.049 -0.067 -0.755
O -2.166 -1.483 -0.782
H 2.708 0.758 -1.222
H -2.350 1.231 0.102
H 1.389 -0.379 2.427
H 0.679 -0.812 -1.249
H 0.070 2.058 -0.435
H -2.040 2.004 -1.489
O 0.490 -2.833 0.189
B -0.287 -1.986 0.922
H 0.283 -3.751 0.377
H -3.472 0.973 -1.257
C -2.433 1.128 -0.978
H 2.470 2.341 -0.521
H -1.675 -1.883 2.289
O -1.074 -2.519 1.903
H 0.577 1.585 -2.059
C 2.083 1.321 -0.524
C 1.242 -0.017 1.415

Bonds of each atom but hydrogen, with their lengths:
C1: H3 1.083, C24 1.501, C25 1.337
C2: H4 1.098, C7 1.525, B16 1.592, C25 1.510
S5: C7 1.818, O8 1.493, C19 1.796
C6: C7 1.520, H13 1.092, H23 1.093, C24 1.526
C7: C2 1.525, S5 1.818, C6 1.520, H12 1.094
O8: S5 1.493
O15: B16 1.363, H17 0.960
B16: C2 1.592, O15 1.363, O22 1.366
C19: S5 1.796, H10 1.088, H14 1.088, H18 1.087
O22: B16 1.366, H21 0.956
C24: C1 1.501, C6 1.526, H9 1.093, H20 1.091
C25: C1 1.337, C2 1.510, H11 1.085

Double bonds: C1=C25, S5=O8

SMILES: C[S@](=O)[C@H]1CCC=C[C@@H]1B(O)O

Atoms in the order of the SMILES: C19, S5, O8, C7, C6, C24, C1, C25, C2, B16, O15, O22


26
C8H14NO2P
H 2.964 -1.790 -2.869
C -2.371 -1.275 1.836
H -0.113 2.528 1.962
H -2.779 -1.165 2.855
N 1.618 -0.978 -0.877
H -1.940 1.040 -1.124
H -0.637 -0.187 2.375
H -0.014 2.013 0.262
H 4.035 -0.383 -2.740
C -1.261 -0.322 1.487
H -1.020 3.402 0.728
H -1.010 -1.247 -0.488
C -0.672 2.415 1.033
C 3.636 -1.245 -2.210
H 4.472 -1.883 -1.936
P -2.134 1.350 1.311
H 1.160 -1.444 -1.640
H -3.453 0.369 -0.476
H -3.278 2.113 -0.670
C 2.970 -0.762 -0.947
H 1.448 -0.117 0.998
O -2.845 -2.074 1.063
C 0.856 -0.581 0.222
C -0.464 -0.762 0.312
O 3.584 -0.208 -0.056
C -2.749 1.197 -0.411

Bonds of each atom but hydrogen, with their lengths:
C2: H4 1.103, C10 1.504, O22 1.209
N5: H17 1.005, C20 1.371, C23 1.395
C10: C2 1.504, H7 1.094, P16 1.894, C24 1.486
C13: H3 1.090, H8 1.090, H11 1.090, P16 1.830
C14: H1 1.088, H9 1.088, H15 1.087, C20 1.507
P16: C10 1.894, C13 1.830, C26 1.835
C20: N5 1.371, C14 1.507, O25 1.216
O22: C2 1.209
C23: N5 1.395, H21 1.081, C24 1.335
C24: C10 1.486, H12 1.083, C23 1.335
O25: C20 1.216
C26: H6 1.090, P16 1.835, H18 1.089, H19 1.089

Double bonds: C2=O22, C20=O25, C23=C24

C10 [C@H]: H7, C2, P16 anticlockwise seen from C24
C23=C24 E: N5 and C10 on opposite sides

SMILES: CC(=O)N/C=C/[C@H](C=O)P(C)C

Atoms in the order of the SMILES: C14, C20, O25, N5, C23, C24, C10, C2, O22, P16, C26, C13


17
C5H7BO4
H 0.363 -2.365 0.716
C 0.022 -1.357 0.504
O -0.057 0.446 -2.084
C 2.322 -0.670 0.333
C -1.275 -1.096 0.735
O -3.199 0.217 0.783
C -1.864 0.240 0.601
O 1.321 1.962 -0.942
O -1.267 1.271 0.385
H -0.166 1.214 -2.649
H 2.603 -1.515 0.952
C 1.040 -0.427 0.007
H -3.498 1.130 0.695
B 0.704 0.744 -0.995
H 1.764 2.114 -0.108
H -1.938 -1.877 1.079
H 3.124 -0.032 -0.012

Bonds of each atom but hydrogen, with their lengths:
C2: H1 1.085, C5 1.343, C12 1.466
O3: H10 0.960, B14 1.362
C4: H11 1.085, C12 1.345, H17 1.081
C5: C2 1.343, C7 1.466, H16 1.081
O6: C7 1.348, H13 0.965
C7: C5 1.466, O6 1.348, O9 1.211
O8: B14 1.366, H15 0.957
O9: C7 1.211
C12: C2 1.466, C4 1.345, B14 1.577
B14: O3 1.362, O8 1.366, C12 1.577

Double bonds: C2=C5, C4=C12, C7=O9

C2=C5 Z: C12 and C7 on the same side

SMILES: C=C(/C=C\C(=O)O)B(O)O

Atoms in the order of the SMILES: C4, C12, C2, C5, C7, O9, O6, B14, O3, O8